**Conformers of C[C@@H]1CC[C@@H]2CNC[C@@H](P(C)C)[C@@H]2C1 (computed, gas phase, atoms numbered as in the SMILES, hydrogens last, from a machine-learned potential, ±0.004 eV)**

conformer: shape, relative energy (eV)
1: C8-C9-P10-C11 -60°, 0.000
2: C8-C9-P10-C11 -177°, 0.047
3: C8-C9-P10-C11 47°, 0.093
4: C8-C9-P10-C11 -51°, 0.094
5: C8-C9-P10-C11 47°, 0.104